# Geometry (computed, isolated molecules, Å, at the energy minimum)

## CC(C)(C)C[Si](C)(C)[C@@H]1OCC[C@@]2(NCc3cc[nH]n3)CCC[C@H]12, C19H35N3OSi

Rotational constants (GHz): 0.292, 0.151, 0.132

59
CC(C)(C)C[Si](C)(C)[C@@H]1OCC[C@@]2(NCc3cc[nH]n3)CCC[C@H]12
C 2.626 1.898 -3.257
C 2.104 2.628 -2.021
C 2.955 3.879 -1.797
C 0.657 3.063 -2.251
C 2.202 1.737 -0.770
Si 1.517 -0.026 -0.745
C 2.821 -1.199 -1.394
C -0.050 -0.332 -1.717
C 1.355 -0.448 1.106
O 1.192 -1.879 1.184
C 1.037 -2.314 2.526
C -0.338 -1.922 3.092
C -0.861 -0.687 2.349
N -1.541 -1.027 1.093
C -2.855 -1.633 1.237
C -3.215 -2.387 -0.003
C -4.468 -2.481 -0.644
C -4.254 -3.317 -1.716
N -2.951 -3.665 -1.670
N -2.296 -3.112 -0.635
C -1.741 0.265 3.156
C -1.703 1.575 2.351
C -0.362 1.547 1.573
C 0.317 0.243 2.015
H 2.003 1.040 -3.510
H 2.634 2.568 -4.119
H 3.644 1.541 -3.097
H 4.004 3.614 -1.656
H 2.621 4.418 -0.910
H 2.887 4.555 -2.652
H 0.591 3.728 -3.114
H 0.005 2.210 -2.433
H 0.276 3.600 -1.381
H 1.769 2.287 0.072
H 3.264 1.614 -0.519
H 3.008 -1.037 -2.457
H 2.496 -2.231 -1.256
H 3.766 -1.072 -0.864
H -0.331 -1.382 -1.613
H -0.897 0.260 -1.375
H 0.114 -0.135 -2.778
H 2.354 -0.216 1.515
H 1.170 -3.393 2.513
H 1.840 -1.878 3.133
H -0.245 -1.720 4.162
H -1.043 -2.747 2.979
H -0.950 -1.670 0.580
H -3.609 -0.861 1.403
H -2.917 -2.322 2.094
H -5.388 -2.000 -0.366
H -4.908 -3.675 -2.491
H -2.447 -4.253 -2.306
H -1.285 0.405 4.137
H -2.752 -0.108 3.320
H -2.537 1.613 1.652
H -1.783 2.444 3.002
H 0.255 2.418 1.792
H -0.553 1.537 0.502
H 0.798 0.441 2.980

## CC(C)(C)C[Si](C)(C)[C@@H]1OCC[C@]2(NCc3cc[nH]n3)CCC[C@@H]12, C19H35N3OSi

Rotational constants (GHz): 0.301, 0.153, 0.117

59
CC(C)(C)C[Si](C)(C)[C@@H]1OCC[C@]2(NCc3cc[nH]n3)CCC[C@@H]12
C 1.045 1.816 -4.480
C -0.076 1.216 -3.630
C -1.378 1.285 -4.426
C -0.217 2.041 -2.352
C 0.281 -0.247 -3.309
Si -0.621 -1.232 -1.986
C -2.491 -1.142 -2.088
C -0.083 -3.012 -2.189
C -0.071 -0.638 -0.268
O 1.340 -0.373 -0.373
C 1.894 0.172 0.821
C 1.727 -0.755 2.021
C 0.256 -1.097 2.200
N -0.507 0.111 2.557
C -0.146 0.742 3.828
C 0.780 1.906 3.652
C 0.619 3.031 2.814
C 1.735 3.800 3.041
N 2.474 3.137 3.958
N 1.912 1.977 4.345
C -0.083 -2.275 3.122
C -1.491 -2.715 2.655
C -1.655 -2.178 1.205
C -0.267 -1.639 0.859
H 1.188 1.238 -5.395
H 1.987 1.817 -3.930
H 0.812 2.845 -4.761
H -1.292 0.719 -5.355
H -1.615 2.319 -4.682
H -2.216 0.879 -3.860
H -0.353 3.097 -2.594
H 0.668 1.939 -1.722
H -1.083 1.722 -1.770
H 1.327 -0.291 -2.985
H 0.232 -0.831 -4.237
H -2.837 -1.398 -3.091
H -2.947 -1.846 -1.391
H -2.869 -0.147 -1.850
H -0.344 -3.389 -3.180
H -0.554 -3.664 -1.451
H 0.999 -3.099 -2.072
H -0.590 0.292 -0.001
H 1.425 1.137 1.030
H 2.949 0.333 0.607
H 2.276 -1.681 1.839
H 2.154 -0.283 2.908
H -1.489 -0.124 2.583
H 0.319 0.050 4.536
H -1.065 1.102 4.293
H -0.189 3.232 2.133
H 2.054 4.743 2.634
H 3.355 3.406 4.352
H -0.053 -2.018 4.180
H 0.640 -3.077 2.960
H -2.263 -2.309 3.308
H -1.594 -3.798 2.688
H -1.976 -2.957 0.516
H -2.408 -1.387 1.156
H 0.370 -2.500 0.626